## Vibrations, computed (isolated molecules, harmonic)

### C=C[C@H](Cl)OC(=O)CSC, C6H9ClO2S

Frequencies (harmonic, cm-1): 21, 41, 65, 83, 102, 154, 170, 197, 264, 283, 355, 369, 400, 492, 612, 657, 704, 737, 791, 813, 881, 933, 957, 960, 986, 1011, 1021, 1067, 1148, 1200, 1251, 1270, 1294, 1316, 1357, 1366, 1457, 1468, 1474, 1489, 1699, 1803, 3048, 3084, 3142, 3142, 3151, 3153, 3155, 3191, 3248
Zero-point energy: 377 kJ/mol
Entropy at 298.15 K (vibrations below 60 cm^-1 counted as 60): 460.4 J/(mol K)
Rotational constants (GHz): 1.769, 0.534, 0.489

### C=C[C@H](Cl)OC(=O)Cc1cccs1, C9H9ClO2S

Frequencies (harmonic, cm-1): 14, 27, 41, 52, 89, 110, 160, 226, 261, 286, 355, 380, 420, 493, 542, 548, 580, 624, 636, 690, 712, 754, 781, 802, 847, 872, 914, 918, 949, 965, 991, 1015, 1040, 1061, 1098, 1144, 1157, 1206, 1259, 1277, 1300, 1321, 1328, 1386, 1398, 1453, 1467, 1481, 1583, 1691, 1819, 3065, 3126, 3131, 3158, 3193, 3210, 3226, 3254, 3257
Zero-point energy: 426 kJ/mol
Entropy at 298.15 K (vibrations below 60 cm^-1 counted as 60): 483.6 J/(mol K)
Rotational constants (GHz): 1.123, 0.375, 0.326

### C=C[C@H](F)OC(=O)CC(=O)O, C6H7FO4

Frequencies (harmonic, cm-1): 29, 42, 43, 74, 107, 163, 177, 279, 341, 372, 414, 447, 515, 575, 612, 657, 659, 696, 787, 909, 932, 944, 968, 984, 1008, 1054, 1113, 1161, 1185, 1212, 1276, 1312, 1329, 1364, 1389, 1413, 1459, 1479, 1707, 1822, 1838, 3092, 3129, 3151, 3154, 3190, 3250, 3770
Zero-point energy: 344 kJ/mol
Entropy at 298.15 K (vibrations below 60 cm^-1 counted as 60): 447.3 J/(mol K)
Rotational constants (GHz): 1.940, 0.599, 0.514

### C=C[C@H](F)OC(=O)CCC#N, C7H8FNO2

Frequencies (harmonic, cm-1): 43, 48, 63, 76, 103, 113, 191, 252, 281, 319, 364, 393, 514, 530, 597, 604, 699, 728, 790, 923, 960, 971, 1004, 1010, 1017, 1047, 1059, 1097, 1169, 1199, 1202, 1315, 1317, 1322, 1384, 1408, 1426, 1461, 1471, 1483, 1706, 1819, 2302, 3071, 3086, 3105, 3113, 3135, 3167, 3190, 3264
Zero-point energy: 376 kJ/mol
Entropy at 298.15 K (vibrations below 60 cm^-1 counted as 60): 454.5 J/(mol K)
Rotational constants (GHz): 3.564, 0.403, 0.381

### C=C[C@H](F)OC(=O)CCC(C)=O, C8H11FO3

Frequencies (harmonic, cm-1): 18, 41, 47, 67, 98, 114, 126, 145, 242, 266, 290, 342, 385, 430, 452, 465, 561, 595, 658, 670, 702, 777, 845, 921, 946, 950, 967, 1001, 1010, 1040, 1049, 1090, 1115, 1184, 1206, 1212, 1229, 1266, 1311, 1362, 1379, 1386, 1404, 1421, 1452, 1460, 1475, 1478, 1486, 1707, 1778, 1816, 3043, 3049, 3071, 3098, 3116, 3128, 3130, 3154, 3165, 3189, 3249
Zero-point energy: 477 kJ/mol
Entropy at 298.15 K (vibrations below 60 cm^-1 counted as 60): 484.9 J/(mol K)
Rotational constants (GHz): 1.968, 0.425, 0.395

### C=C[C@H](F)OC(=O)COC(C)=O, C7H9FO4

Frequencies (harmonic, cm-1): 25, 49, 52, 74, 87, 93, 111, 184, 262, 293, 309, 323, 382, 450, 533, 582, 602, 606, 668, 691, 764, 859, 923, 969, 1003, 1005, 1013, 1020, 1060, 1073, 1076, 1131, 1173, 1210, 1277, 1307, 1316, 1385, 1407, 1410, 1426, 1461, 1468, 1481, 1488, 1706, 1813, 1846, 3069, 3092, 3107, 3144, 3151, 3167, 3185, 3190, 3263
Zero-point energy: 418 kJ/mol
Entropy at 298.15 K (vibrations below 60 cm^-1 counted as 60): 479.1 J/(mol K)
Rotational constants (GHz): 2.822, 0.391, 0.378